Proton affinities (calculated, gas phase, 298.15 K, from a machine-learned potential, ±0.5 kcal/mol)

CCC(=O)C=CCC(N)=O

| ion formed | atom | proton affinity (kcal/mol) |
| --- | --- | --- |
| CCC(=O)C=CCC(N)=[OH+] | O | 223.3 |

CCC(=O)C=CCC1CC1

| ion formed | atom | proton affinity (kcal/mol) |
| --- | --- | --- |
| CCC(=[OH+])C=CCC1CC1 | O | 208.5 |

CCC(=O)C=CCCc1ccccc1

| ion formed | atom | proton affinity (kcal/mol) |
| --- | --- | --- |
| CCC(=[OH+])C=CCCc1ccccc1 | O | 210.3 |

CCC(=O)C=CCCl

| ion formed | atom | proton affinity (kcal/mol) |
| --- | --- | --- |
| CCC(=[OH+])C=CCCl | O | 201.5 |

CCC(=O)C=CCN

| ion formed | atom | proton affinity (kcal/mol) |
| --- | --- | --- |
| CCC(=O)C=CC[NH3+] | N | 227.9 |

CCC(=O)C=CCNC(C)=O

| ion formed | atom | proton affinity (kcal/mol) |
| --- | --- | --- |
| CCC(=O)C=CCNC(C)=[OH+] | O | 226.8 |